**Reaction thermochemistry (computed, isolated molecules, 298.15 K, machine-learned potential, ±0.03 eV)**

{"reaction": "CC(=O)OCC=CCO + ClCl = CC(=O)OC(Cl)C=CCO + Cl", "heat_of_reaction_ev": -1.245, "gibbs_energy_of_reaction_ev": -1.279}
{"reaction": "CC(=O)OCC=CCO + [H][H] = CC(=O)OCCCCO", "heat_of_reaction_ev": -1.252, "gibbs_energy_of_reaction_ev": -0.936}